**Proton affinity by substituent, calculated (isolated molecules, 298.15 K, machine-learned potential, ±2 kJ/mol)**

substituent	molecule	product	proton affinity (kJ/mol)
cyano	N#CC1CCOCC1	N#CC1CC[OH+]CC1	789.9
trifluoromethyl	FC(F)(F)C1CCOCC1	FC(F)(F)C1CC[OH+]CC1	793.6
chloro	ClC1CCOCC1	ClC1CC[OH+]CC1	810.5
bromo	BrC1CCOCC1	BrC1CC[OH+]CC1	810.7
mercapto	SC1CCOCC1	SC1CC[OH+]CC1	818.3
H	C1CCOCC1	C1CC[OH+]CC1	827.1
cyclopropyl	C1CC(C2CC2)CCO1	C1CC(C2CC2)CC[OH+]1	828.3
phenyl	c1ccc(C2CCOCC2)cc1	c1ccc(C2CC[OH+]CC2)cc1	829.4
hydroxy	OC1CCOCC1	OC1CC[OH+]CC1	831.2
methylthio	CSC1CCOCC1	CSC1CC[OH+]CC1	837.0
methyl	CC1CCOCC1	CC1CC[OH+]CC1	838.6
hydroxymethyl	OCC1CCOCC1	OCC1CC[OH+]CC1	872.4